# Calculated conformers (isolated molecules, atoms numbered as in the SMILES, hydrogens last, machine-learned potential, ±0.1 kcal/mol)

## CC(=O)[C@@]12CC[C@@H]1[C@H](C(N)=O)[C@H]2N

conformer  shape                                                                                                      energy above the lowest (kcal/mol)
1          C1-C2-C4-C5 3°; C7-C8-C9-N10 -156°; C8-C9-N10-H23 0°; C8-C12-N13-H26 65°; hydrogen bond N13-H···O3 2.22 Å  0.00
2          C1-C2-C4-C5 43°; C7-C8-C9-N10 86°; C8-C9-N10-H23 -173°; C8-C12-N13-H26 39°                                 1.47
3          C1-C2-C4-C5 42°; C7-C8-C9-N10 76°; C8-C9-N10-H23 -3°; C8-C12-N13-H26 -81°                                  1.51
4          C1-C2-C4-C5 22°; C7-C8-C9-N10 99°; C8-C9-N10-H23 177°; C8-C12-N13-H26 -174°                                1.85
5          C1-C2-C4-C5 -144°; C7-C8-C9-N10 45°; C8-C9-N10-H23 -177°; C8-C12-N13-H26 -68°                              3.22

## CC(C)[C@@H](F)COC(F)(F)F

conformer  shape                                                                    energy above the lowest (kcal/mol)
1          C1-C2-C4-F5 60°; C2-C4-C6-O7 -49°; C4-C6-O7-C8 -177°; C6-O7-C8-F9 61°    0.00
2          C1-C2-C4-F5 -64°; C2-C4-C6-O7 166°; C4-C6-O7-C8 177°; C6-O7-C8-F9 -61°   0.57
3          C1-C2-C4-F5 60°; C2-C4-C6-O7 48°; C4-C6-O7-C8 93°; C6-O7-C8-F9 -57°      1.15
4          C1-C2-C4-F5 177°; C2-C4-C6-O7 177°; C4-C6-O7-C8 -102°; C6-O7-C8-F9 177°  1.31
5          C1-C2-C4-F5 -175°; C2-C4-C6-O7 86°; C4-C6-O7-C8 -178°; C6-O7-C8-F9 59°   1.32